Computed reaction thermochemistry (gas phase, 298.15 K, machine-learned potential, ±0.6 kcal/mol)

reaction	type	reaction enthalpy (kcal/mol)	ΔG (kcal/mol)
CCc1cnns1 + C = CC + Cc1cnns1	exchange of groups with methane	2.6	1.7
CCc1cnns1 + ClCl = ClCCc1cnns1 + Cl	chlorination of a saturated carbon	-27.3	-27.0
CCc1cnon1 + ClCl = CCc1nonc1Cl + Cl	chlorination of the aromatic ring	-25.6	-25.0
CCc1conn1 + ClCl = ClCCc1conn1 + Cl	chlorination of a saturated carbon	-28.2	-27.6
CCc1conn1 + C = CC + Cc1conn1	exchange of groups with methane	2.5	1.7